# Isomers, calculated (isolated molecules, 298.15 K)

## C14H14O (±0.011 eV)

isomer	enthalpy above the lowest of these (eV)
C(=C/C=C\[C@@H]1CO1)/C=C\c1ccccc1	0.181
C(/C=C\c1ccccc1)=C/C=C/[C@@H]1CO1	0.109
C(/C=C\[C@@H]1CO1)=C/C=C/c1ccccc1	0.074
C(=C/C=C/[C@@H]1CO1)/C=C/c1ccccc1	0.000

## C17H25N3O2 (±0.014 eV)

isomer	enthalpy above the lowest of these (eV)
NC(=O)[C@@H](c1cccc(CO)n1)[C@]12CCCC[C@@H]1CCCN2	0.434
NC(=O)[C@@H](c1cccc(CO)n1)[C@@]12CCCC[C@H]1CCCN2	0.256
NC(=O)[C@@H](c1cccc(CO)n1)[C@@]12CCCC[C@@H]1CCCN2	0.077
NC(=O)[C@@H](c1cccc(CO)n1)[C@]12CCCC[C@H]1CCCN2	0.000

## C9H15N (±0.02 eV)

isomer	enthalpy above the lowest of these (eV)
C1C[C@@]23C[C@@H]2CC[C@H]3CN1	0.818
CCc1ccc(C(C)C)[nH]1	0.000

## C13H23NS (±0.011 eV)

isomer	enthalpy above the lowest of these (eV)
C=C[C@@H]1CN[C@@H]2C[C@@H](C(C)(C)CC)S[C@@H]12	0.449
C=C[C@@H]1CN[C@@H]2C[C@H](C(C)(C)CC)S[C@@H]12	0.400
C=C[C@@H]1CN[C@@H]2C[C@H](C(C)(C)CC)S[C@H]12	0.117
C=C[C@@H]1CN[C@@H]2C[C@@H](C(C)(C)CC)S[C@H]12	0.000

## C13H15N5O4 (±0.014 eV)

isomer	enthalpy above the lowest of these (eV)
NNc1c(C(=O)O)c2c(c3cn[nH]c13)[C@@H](/C=N\O)CC[C@H]2O	0.100
NNc1c(C(=O)O)c2c(c3cn[nH]c13)[C@@H](/C=N\O)CC[C@@H]2O	0.062
NNc1c(C(=O)O)c2c(c3cn[nH]c13)[C@@H](/C=N/O)CC[C@@H]2O	0.008
NNc1c(C(=O)O)c2c(c3cn[nH]c13)[C@@H](/C=N/O)CC[C@H]2O	0.000

## C8H12O3 (±0.009 eV)

isomer	enthalpy above the lowest of these (eV)
CCCOC(=O)/C=C\C(C)=O	0.156
CCCOC(=O)/C=C/C(C)=O	0.000